# Conformers, computed (gas phase, atoms numbered as in the SMILES, hydrogens last, from a machine-learned potential, ±0.4 kJ/mol)

## C#C[C@@]1([C@H](O)n2ncnn2)CCC[C@H](S(N)(=O)=O)CC1

conformer  shape                                                                                              relative energy (kJ/mol)
1          C2-C3-C4-O5 52°; C3-C4-O5-H23 -56°; C3-C4-N6-N7 -101°; C13-C14-S15-N16 -67°; C14-S15-N16-H32 117°  0.00
2          C2-C3-C4-O5 57°; C3-C4-O5-H23 -59°; C3-C4-N6-N7 -94°; C13-C14-S15-N16 58°; C14-S15-N16-H32 -115°   1.08
3          C2-C3-C4-O5 -60°; C3-C4-O5-H23 -73°; C3-C4-N6-N7 81°; C13-C14-S15-N16 57°; C14-S15-N16-H32 118°    3.07
4          C2-C3-C4-O5 -62°; C3-C4-O5-H23 -71°; C3-C4-N6-N7 78°; C13-C14-S15-N16 -61°; C14-S15-N16-H32 -120°  3.69
5          C2-C3-C4-O5 -63°; C3-C4-O5-H23 -73°; C3-C4-N6-N7 78°; C13-C14-S15-N16 177°; C14-S15-N16-H32 118°   3.85

## C#C[C@@]1([C@@H](c2cc(Cl)cc(C#N)c2)C(F)F)OCCC[C@H]1C=O

conformer  shape                                                                                                                                 relative energy (kJ/mol)
1          C2-C3-C4-C5 -74°; C3-C4-C5-C6 62°; C3-C4-C14-F15 156°; C20-C21-C22-O23 -14°; C2 on C3 equatorial; C4 on C3 axial; C22 on C21 axial    0.00
2          C2-C3-C4-C5 -73°; C3-C4-C5-C6 -119°; C3-C4-C14-F15 157°; C20-C21-C22-O23 -14°; C2 on C3 equatorial; C4 on C3 axial; C22 on C21 axial  0.05
3          C2-C3-C4-C5 38°; C3-C4-C5-C6 -121°; C3-C4-C14-F15 57°; C20-C21-C22-O23 -8°                                                            3.51
4          C2-C3-C4-C5 37°; C3-C4-C5-C6 61°; C3-C4-C14-F15 58°; C20-C21-C22-O23 -154°                                                            6.60
5          C2-C3-C4-C5 43°; C3-C4-C5-C6 64°; C3-C4-C14-F15 59°; C20-C21-C22-O23 126°                                                             8.86